Effects of one substituent (calculated, gas phase, 298.15 K, from a machine-learned potential, ±0.02 eV):

**Bond dissociation enthalpy**

substituent: molecule | product | bond dissociation enthalpy (eV)
trifluoromethyl: CCC1CN(C(F)(F)F)CCO1 | CC[C]1CN(C(F)(F)F)CCO1 + [H] | 4.192
ethynyl: C#CN1CCOC(CC)C1 | C#CN1CCO[C](CC)C1 + [H] | 4.184
fluoro: CCC1CN(F)CCO1 | CC[C]1CN(F)CCO1 + [H] | 4.181
cyano: CCC1CN(C#N)CCO1 | CC[C]1CN(C#N)CCO1 + [H] | 4.195
amino: CCC1CN(N)CCO1 | CC[C]1CN(N)CCO1 + [H] | 4.164
bromo: CCC1CN(Br)CCO1 | CC[C]1CN(Br)CCO1 + [H] | 4.180
methyl: CCC1CN(C)CCO1 | CC[C]1CN(C)CCO1 + [H] | 4.171
methoxy: CCC1CN(OC)CCO1 | CC[C]1CN(OC)CCO1 + [H] | 4.173
benzyl: CCC1CN(Cc2ccccc2)CCO1 | CC[C]1CN(Cc2ccccc2)CCO1 + [H] | 4.170
aminomethyl: CCC1CN(CN)CCO1 | CC[C]1CN(CN)CCO1 + [H] | 4.169
carbamoyl: CCC1CN(C(N)=O)CCO1 | CC[C]1CN(C(N)=O)CCO1 + [H] | 4.165
cyclopropyl: CCC1CN(C2CC2)CCO1 | CC[C]1CN(C2CC2)CCO1 + [H] | 4.172
H: CCC1CNCCO1 | CC[C]1CNCCO1 + [H] | 4.165
acetamido: CCC1CN(NC(C)=O)CCO1 | CC[C]1CN(NC(C)=O)CCO1 + [H] | 4.168
methoxycarbonyl: CCC1CN(C(=O)OC)CCO1 | CC[C]1CN(C(=O)OC)CCO1 + [H] | 4.177
vinyl: C=CN1CCOC(CC)C1 | C=CN1CCO[C](CC)C1 + [H] | 4.182
methylthio: CCC1CN(SC)CCO1 | CC[C]1CN(SC)CCO1 + [H] | 4.186
mercapto: CCC1CN(S)CCO1 | CC[C]1CN(S)CCO1 + [H] | 4.177
isopropyl: CCC1CN(C(C)C)CCO1 | CC[C]1CN(C(C)C)CCO1 + [H] | 4.164
dimethylamino: CCC1CN(N(C)C)CCO1 | CC[C]1CN(N(C)C)CCO1 + [H] | 4.179

**Deprotonation enthalpy**

substituent: molecule | product | deprotonation enthalpy (eV)
difluoromethyl: C=CCCC(=O)OC(=O)CC(F)F | C=CCCC(=O)OC(=O)[CH-]C(F)F | 14.613
4-chlorophenyl: C=CCCC(=O)OC(=O)Cc1ccc(Cl)cc1 | C=CCCC(=O)OC(=O)[CH-]c1ccc(Cl)cc1 | 14.590
4-cyanophenyl: C=CCCC(=O)OC(=O)Cc1ccc(C#N)cc1 | C=CCCC(=O)OC(=O)[CH-]c1ccc(C#N)cc1 | 14.159
acetamido: C=CCCC(=O)OC(=O)CNC(C)=O | C=CCCC(=O)OC(=O)[CH-]NC(C)=O | 14.898
phenyl: C=CCCC(=O)OC(=O)Cc1ccccc1 | C=CCCC(=O)OC(=O)[CH-]c1ccccc1 | 14.664
H: C=CCCC(=O)OC(C)=O | C=CCCC(=O)OC([CH2-])=O | 15.450
2-hydroxyethyl: C=CCCC(=O)OC(=O)CCCO | C=CCCC(=O)OC(=O)[CH-]CCO | 14.928

**Proton affinity**

substituent: molecule | product | proton affinity (eV)
H: Sc1cc[nH]n1 | Sc1cc[nH][nH+]1 | 9.235
carbamoyl: NC(=O)c1cc(S)n[nH]1 | NC(=O)c1cc(S)[nH+][nH]1 | 9.157
methoxycarbonyl: COC(=O)c1cc(S)n[nH]1 | COC(=O)c1cc(S)[nH+][nH]1 | 9.153
vinyl: C=Cc1cc(S)n[nH]1 | C=Cc1cc(S)[nH+][nH]1 | 9.394
bromo: Sc1cc(Br)[nH]n1 | Sc1cc(Br)[nH][nH+]1 | 9.107
phenyl: Sc1cc(-c2ccccc2)[nH]n1 | Sc1cc(-c2ccccc2)[nH][nH+]1 | 9.503
trifluoromethyl: FC(F)(F)c1cc(S)n[nH]1 | FC(F)(F)c1cc(S)[nH+][nH]1 | 8.852
carboxy: O=C(O)c1cc(S)n[nH]1 | O=C(O)c1cc(S)[nH+][nH]1 | 9.021
hydroxymethyl: OCc1cc(S)n[nH]1 | OCc1cc(S)[nH+][nH]1 | 9.518
fluoro: Fc1cc(S)n[nH]1 | Fc1cc(S)[nH+][nH]1 | 9.038
propargyl: C#CCc1cc(S)n[nH]1 | C#CCc1cc(S)[nH+][nH]1 | 9.454
tert-butyl: CC(C)(C)c1cc(S)n[nH]1 | CC(C)(C)c1cc(S)[nH+][nH]1 | 9.573